## Calculated enthalpies of isomers (isolated molecules, 298.15 K)

### C9H14O3 (±0.01 eV)

{"isomer": "C=C(CO/C=C\\CC)C(=O)OC", "relative_enthalpy_ev": 0.037}
{"isomer": "C=C(CO/C=C/CC)C(=O)OC", "relative_enthalpy_ev": 0.000}

### C14H27N3O2S (±0.013 eV)

{"isomer": "COC(=O)CN[C@H]1CC[C@]2(C)SC[C@@H](N)[C@H]2CC[C@@H]1N", "relative_enthalpy_ev": 0.277}
{"isomer": "COC(=O)CN[C@H]1CC[C@]2(C)SC[C@H](N)[C@H]2CC[C@@H]1N", "relative_enthalpy_ev": 0.170}
{"isomer": "COC(=O)CN[C@H]1CC[C@]2(C)SC[C@H](N)[C@@H]2CC[C@H]1N", "relative_enthalpy_ev": 0.100}
{"isomer": "COC(=O)CN[C@H]1CC[C@]2(C)SC[C@H](N)[C@H]2CC[C@H]1N", "relative_enthalpy_ev": 0.000}

### C17H29NO5S (±0.015 eV)

{"isomer": "CC(=O)NC[C@H](C)CO[C@]1(O)C[C@@H](O)O[C@@H](/C=C\\C2CCCC2)S1", "relative_enthalpy_ev": 0.245}
{"isomer": "CC(=O)NC[C@H](C)CO[C@]1(O)C[C@@H](O)O[C@H](/C=C/C2CCCC2)S1", "relative_enthalpy_ev": 0.022}
{"isomer": "CC(=O)NC[C@H](C)CO[C@@]1(O)C[C@H](O)O[C@H](/C=C/C2CCCC2)S1", "relative_enthalpy_ev": 0.013}
{"isomer": "CC(=O)NC[C@H](C)CO[C@@]1(O)C[C@H](O)O[C@@H](/C=C/C2CCCC2)S1", "relative_enthalpy_ev": 0.000}

### C10H10N4O (±0.011 eV)

{"isomer": "NCc1cccc(/N=C\\c2cnno2)c1", "relative_enthalpy_ev": 0.113}
{"isomer": "NCc1cccc(/N=C/c2cnno2)c1", "relative_enthalpy_ev": 0.000}

### C15H18F3NO4 (±0.014 eV)

{"isomer": "OC[C@]1(/C=C/c2ncco2)C[C@@H]2CCO[C@H](OC(F)(F)F)[C@H]2C1", "relative_enthalpy_ev": 0.139}
{"isomer": "OC[C@]1(/C=C/c2ncco2)C[C@@H]2CCO[C@H](OC(F)(F)F)[C@@H]2C1", "relative_enthalpy_ev": 0.081}
{"isomer": "OC[C@]1(/C=C/c2ncco2)C[C@@H]2CCO[C@@H](OC(F)(F)F)[C@@H]2C1", "relative_enthalpy_ev": 0.022}
{"isomer": "OC[C@]1(/C=C/c2ncco2)C[C@H]2CCO[C@H](OC(F)(F)F)[C@H]2C1", "relative_enthalpy_ev": 0.000}

### C6H9Cl2NO3 (±0.01 eV)

{"isomer": "C[C@]1(Cl)OCC[C@@H]([N+](=O)[O-])[C@H]1Cl", "relative_enthalpy_ev": 0.277}
{"isomer": "C[C@]1(Cl)OCC[C@@H]([N+](=O)[O-])[C@@H]1Cl", "relative_enthalpy_ev": 0.092}
{"isomer": "C[C@]1(Cl)OCC[C@H]([N+](=O)[O-])[C@H]1Cl", "relative_enthalpy_ev": 0.004}
{"isomer": "C[C@]1(Cl)OCC[C@H]([N+](=O)[O-])[C@@H]1Cl", "relative_enthalpy_ev": 0.000}

### C15H27NO5S (±0.04 eV)

{"isomer": "C=C[C@]1(O[C@@H](S)CO)CC[C@H](O[C@H](OC)C2(O)CCC2)CN1", "relative_enthalpy_ev": 2.650}
{"isomer": "CS[C@H]1CCC[C@H](NC(C)=O)[C@H]2[C@H]1C[C@@H]2C(O)(O)[C@H](O)CO", "relative_enthalpy_ev": 0.138}
{"isomer": "COC(=O)[C@H](C)O[C@H]1S[C@H](C)[C@@H](N(C)CC(C)C)[C@@H]1C(=O)O", "relative_enthalpy_ev": 0.000}

### C16H23NO5 (±0.014 eV)

{"isomer": "COc1ccc([C@H](O)[C@]2([C@@H](OC)C(C)=O)[C@@H](C)[C@@H]2NO)cc1", "relative_enthalpy_ev": 0.093}
{"isomer": "COc1ccc([C@H](O)[C@]2([C@H](OC)C(C)=O)[C@@H](NO)[C@H]2C)cc1", "relative_enthalpy_ev": 0.054}
{"isomer": "COc1ccc([C@H](O)[C@]2([C@H](OC)C(C)=O)[C@H](C)[C@H]2NO)cc1", "relative_enthalpy_ev": 0.020}
{"isomer": "COc1ccc([C@H](O)[C@]2([C@H](OC)C(C)=O)[C@@H](C)[C@H]2NO)cc1", "relative_enthalpy_ev": 0.000}